Bonds broken and formed, computed (isolated molecules, 298.15 K, bond dissociation enthalpies in kcal/mol, machine-learned potential, ±0.5 kcal/mol)

C#CCNCC(C)C + F → CC(C)CF + C#CCN
Broken: C-N in C#CCNCC(C)C 84.4, F-H in F 136.3
Formed: C-F in CC(C)CF 113.2, N-H in C#CCN 101.4
ΔH = 220.7 - 214.6 = 6.1 kcal/mol